**Conformers, computed (gas phase, atoms numbered as in the SMILES, hydrogens last, ±0.4 kJ/mol)**

COC[P@@](C)[C@@H]1SCC[C@@]1(NN)OC[Si](C)(C)C:

{"conformer": "1", "shape": "C1-O2-C3-P4 78°; O2-C3-P4-C5 77°; C3-P4-C6-S7 -58°; C9-C10-N11-N12 71°; C10-N11-N12-H33 -94°", "delta_e_kj_per_mol": 0.00}
{"conformer": "2", "shape": "C1-O2-C3-P4 -79°; O2-C3-P4-C5 169°; C3-P4-C6-S7 -172°; C9-C10-N11-N12 62°; C10-N11-N12-H33 79°; hydrogen bond N11-H···O2 2.26 Å", "delta_e_kj_per_mol": 1.73}
{"conformer": "3", "shape": "C1-O2-C3-P4 179°; O2-C3-P4-C5 175°; C3-P4-C6-S7 -164°; C9-C10-N11-N12 64°; C10-N11-N12-H33 81°; hydrogen bond N11-H···O2 2.01 Å", "delta_e_kj_per_mol": 3.24}
{"conformer": "4", "shape": "C1-O2-C3-P4 177°; O2-C3-P4-C5 165°; C3-P4-C6-S7 -162°; C9-C10-N11-N12 171°; C10-N11-N12-H33 -17°; hydrogen bond N12-H···O2 2.16 Å", "delta_e_kj_per_mol": 10.52}
{"conformer": "5", "shape": "C1-O2-C3-P4 -179°; O2-C3-P4-C5 72°; C3-P4-C6-S7 -61°; C9-C10-N11-N12 161°; C10-N11-N12-H33 -24°; hydrogen bond N12-H···O13 2.14 Å", "delta_e_kj_per_mol": 15.08}

COC[P@@](C)[C@@H]1SCC[C@]1(NN)OC[Si](C)(C)C:

{"conformer": "1", "shape": "C1-O2-C3-P4 176°; O2-C3-P4-C5 -57°; C3-P4-C6-S7 -156°; C9-C10-N11-N12 178°; C10-N11-N12-H33 81°", "delta_e_kj_per_mol": 0.00}
{"conformer": "2", "shape": "C1-O2-C3-P4 176°; O2-C3-P4-C5 -57°; C3-P4-C6-S7 -160°; C9-C10-N11-N12 -62°; C10-N11-N12-H33 158°", "delta_e_kj_per_mol": 6.99}
{"conformer": "3", "shape": "C1-O2-C3-P4 -177°; O2-C3-P4-C5 76°; C3-P4-C6-S7 -49°; C9-C10-N11-N12 -62°; C10-N11-N12-H33 -81°", "delta_e_kj_per_mol": 8.95}
{"conformer": "4", "shape": "C1-O2-C3-P4 179°; O2-C3-P4-C5 -169°; C3-P4-C6-S7 -51°; C9-C10-N11-N12 -51°; C10-N11-N12-H33 -38°", "delta_e_kj_per_mol": 13.62}
{"conformer": "5", "shape": "C1-O2-C3-P4 77°; O2-C3-P4-C5 98°; C3-P4-C6-S7 86°; C9-C10-N11-N12 -70°; C10-N11-N12-H33 -85°", "delta_e_kj_per_mol": 24.99}

COC[P@@](C)[C@H]1SCC[C@@]1(NN)OC[Si](C)(C)C:

{"conformer": "1", "shape": "C1-O2-C3-P4 -65°; O2-C3-P4-C5 -173°; C3-P4-C6-S7 67°; C9-C10-N11-N12 171°; C10-N11-N12-H33 94°", "delta_e_kj_per_mol": 0.00}
{"conformer": "2", "shape": "C1-O2-C3-P4 -67°; O2-C3-P4-C5 109°; C3-P4-C6-S7 -48°; C9-C10-N11-N12 -179°; C10-N11-N12-H33 -73°", "delta_e_kj_per_mol": 5.97}
{"conformer": "3", "shape": "C1-O2-C3-P4 176°; O2-C3-P4-C5 71°; C3-P4-C6-S7 68°; C9-C10-N11-N12 61°; C10-N11-N12-H33 77°", "delta_e_kj_per_mol": 7.47}
{"conformer": "4", "shape": "C1-O2-C3-P4 180°; O2-C3-P4-C5 178°; C3-P4-C6-S7 -39°; C9-C10-N11-N12 176°; C10-N11-N12-H33 92°", "delta_e_kj_per_mol": 16.58}

COC[P@@](C)[C@H]1SCC[C@]1(NN)OC[Si](C)(C)C:

{"conformer": "1", "shape": "C1-O2-C3-P4 -175°; O2-C3-P4-C5 -52°; C3-P4-C6-S7 61°; C9-C10-N11-N12 -172°; C10-N11-N12-H33 -151°", "delta_e_kj_per_mol": 0.00}
{"conformer": "2", "shape": "C1-O2-C3-P4 -80°; O2-C3-P4-C5 167°; C3-P4-C6-S7 -52°; C9-C10-N11-N12 -4°; C10-N11-N12-H33 -152°; hydrogen bond N12-H···O2 2.28 Å", "delta_e_kj_per_mol": 5.22}
{"conformer": "3", "shape": "C1-O2-C3-P4 -72°; O2-C3-P4-C5 132°; C3-P4-C6-S7 -45°; C9-C10-N11-N12 -164°; C10-N11-N12-H33 21°; hydrogen bond N12-H···O2 2.09 Å", "delta_e_kj_per_mol": 5.55}
{"conformer": "4", "shape": "C1-O2-C3-P4 80°; O2-C3-P4-C5 74°; C3-P4-C6-S7 67°; C9-C10-N11-N12 -28°; C10-N11-N12-H33 -140°", "delta_e_kj_per_mol": 7.94}
{"conformer": "5", "shape": "C1-O2-C3-P4 176°; O2-C3-P4-C5 178°; C3-P4-C6-S7 70°; C9-C10-N11-N12 -29°; C10-N11-N12-H33 -141°", "delta_e_kj_per_mol": 12.52}

COC[P@@](C)CC(=O)c1ncnc2c1CC[C@@H](C)C[C@@H](Cl)C2:

{"conformer": "1", "shape": "C1-O2-C3-P4 173°; O2-C3-P4-C5 -175°; C3-P4-C6-C7 -60°; P4-C6-C7-O8 87°; C6-C7-C9-N10 -34°", "delta_e_kj_per_mol": 0.00}
{"conformer": "2", "shape": "C1-O2-C3-P4 -78°; O2-C3-P4-C5 176°; C3-P4-C6-C7 -62°; P4-C6-C7-O8 91°; C6-C7-C9-N10 -33°", "delta_e_kj_per_mol": 1.44}
{"conformer": "3", "shape": "C1-O2-C3-P4 -180°; O2-C3-P4-C5 -51°; C3-P4-C6-C7 127°; P4-C6-C7-O8 -96°; C6-C7-C9-N10 -23°", "delta_e_kj_per_mol": 4.77}
{"conformer": "4", "shape": "C1-O2-C3-P4 179°; O2-C3-P4-C5 -51°; C3-P4-C6-C7 -179°; P4-C6-C7-O8 18°; C6-C7-C9-N10 -37°", "delta_e_kj_per_mol": 4.81}
{"conformer": "5", "shape": "C1-O2-C3-P4 78°; O2-C3-P4-C5 75°; C3-P4-C6-C7 -174°; P4-C6-C7-O8 14°; C6-C7-C9-N10 -27°", "delta_e_kj_per_mol": 11.31}

COC[P@@](C)CC(=O)c1ncnc2c1CC[C@H](C)C[C@@H](Cl)C2:

{"conformer": "1", "shape": "C1-O2-C3-P4 -159°; O2-C3-P4-C5 -39°; C3-P4-C6-C7 -51°; P4-C6-C7-O8 100°; C6-C7-C9-N10 -30°", "delta_e_kj_per_mol": 0.00}
{"conformer": "2", "shape": "C1-O2-C3-P4 -78°; O2-C3-P4-C5 -177°; C3-P4-C6-C7 -73°; P4-C6-C7-O8 76°; C6-C7-C9-N10 24°", "delta_e_kj_per_mol": 4.53}
{"conformer": "3", "shape": "C1-O2-C3-P4 -178°; O2-C3-P4-C5 -54°; C3-P4-C6-C7 78°; P4-C6-C7-O8 -28°; C6-C7-C9-N10 32°", "delta_e_kj_per_mol": 4.78}
{"conformer": "4", "shape": "C1-O2-C3-P4 177°; O2-C3-P4-C5 75°; C3-P4-C6-C7 80°; P4-C6-C7-O8 -96°; C6-C7-C9-N10 40°", "delta_e_kj_per_mol": 5.60}
{"conformer": "5", "shape": "C1-O2-C3-P4 -75°; O2-C3-P4-C5 -174°; C3-P4-C6-C7 151°; P4-C6-C7-O8 -111°; C6-C7-C9-N10 35°", "delta_e_kj_per_mol": 10.30}